**Calculated conformers (gas phase, atoms numbered as in the SMILES, hydrogens last, ±0.004 eV)**

**COc1sncc1Cl**

conformer: shape; relative energy (eV)
1: C1-O2-C3-S4 -1°; 0.000
2: C1-O2-C3-S4 -179°; 0.111

**Cc1oc(N[C@H]2CCC[C@H](C(C)(C)C)S2)nc1/C=C\N**

conformer: shape | relative energy (eV)
1: O3-C4-N5-C6 166°; C4-N5-C6-C7 79°; C9-C10-C11-C12 60°; N16-C17-C18-C19 4°; C18-C19-N20-H44 -155°; N5 on C6 axial; C11 on C10 equatorial; hydrogen bond N20-H···N16 2.09 Å | 0.000
2: O3-C4-N5-C6 -26°; C4-N5-C6-C7 84°; C9-C10-C11-C12 60°; N16-C17-C18-C19 4°; C18-C19-N20-H44 -15°; N5 on C6 axial; C11 on C10 equatorial; hydrogen bond N20-H···N16 2.09 Å | 0.074
3: O3-C4-N5-C6 161°; C4-N5-C6-C7 160°; C9-C10-C11-C12 53°; N16-C17-C18-C19 -5°; C18-C19-N20-H44 16°; hydrogen bond N20-H···N16 2.10 Å | 0.104
4: O3-C4-N5-C6 168°; C4-N5-C6-C7 165°; C9-C10-C11-C12 -174°; N16-C17-C18-C19 1°; C18-C19-N20-H44 154°; hydrogen bond N20-H···N16 2.09 Å | 0.160
5: O3-C4-N5-C6 167°; C4-N5-C6-C7 79°; C9-C10-C11-C12 180°; N16-C17-C18-C19 -135°; C18-C19-N20-H44 21°; N5 on C6 axial; C11 on C10 equatorial | 0.161

**Cc1oc(N[C@H]2CCC[C@@H](C(C)(C)C)S2)nc1/C=C\N**

1: O3-C4-N5-C6 164°; C4-N5-C6-C7 158°; C9-C10-C11-C12 -178°; N16-C17-C18-C19 -1°; C18-C19-N20-H44 15°; N5 on C6 equatorial; C11 on C10 equatorial; hydrogen bond N20-H···N16 2.09 Å | 0.000
2: O3-C4-N5-C6 158°; C4-N5-C6-C7 160°; C9-C10-C11-C12 59°; N16-C17-C18-C19 3°; C18-C19-N20-H44 -15°; N5 on C6 equatorial; C11 on C10 equatorial; hydrogen bond N20-H···N16 2.09 Å | 0.005
3: O3-C4-N5-C6 31°; C4-N5-C6-C7 72°; C9-C10-C11-C12 -62°; N16-C17-C18-C19 -4°; C18-C19-N20-H44 155°; N5 on C6 equatorial; C11 on C10 equatorial; hydrogen bond N20-H···N16 2.09 Å | 0.091
4: O3-C4-N5-C6 159°; C4-N5-C6-C7 156°; C9-C10-C11-C12 58°; N16-C17-C18-C19 -136°; C18-C19-N20-H44 20°; N5 on C6 equatorial; C11 on C10 equatorial | 0.168
5: O3-C4-N5-C6 -33°; C4-N5-C6-C7 -42°; C9-C10-C11-C12 178°; N16-C17-C18-C19 3°; C18-C19-N20-H44 -155°; N5 on C6 equatorial; C11 on C10 equatorial; hydrogen bond N20-H···N16 2.10 Å | 0.205

**NCc1cccc(NC(=O)CCl)c1**

1: H14-N1-C2-C3 66°; N1-C2-C3-C4 -144°; C6-C7-N8-C9 -1°; C7-N8-C9-O10 0°; N8-C9-C11-Cl12 0° | 0.000
2: H14-N1-C2-C3 -60°; N1-C2-C3-C4 -95°; C6-C7-N8-C9 177°; C7-N8-C9-O10 1°; N8-C9-C11-Cl12 1° | 0.010
3: H14-N1-C2-C3 67°; N1-C2-C3-C4 38°; C6-C7-N8-C9 -179°; C7-N8-C9-O10 0°; N8-C9-C11-Cl12 0° | 0.012
4: H14-N1-C2-C3 -178°; N1-C2-C3-C4 42°; C6-C7-N8-C9 -1°; C7-N8-C9-O10 0°; N8-C9-C11-Cl12 3° | 0.024